Bond strengths (calculated, isolated molecules, 298.15 K, ±2 kJ/mol)

COC1CCN(C#N)C1

bond  radicals formed                           bond dissociation enthalpy (kJ/mol)
C-O   [CH3] (methyl radical) + N#CN1CCC([O])C1  355
C-O   C[O] (methoxy radical) + N#CN1C[CH]CC1    357
C-N   COC1CC[N]C1 + [C]#N                       458
C-H   [CH2]OC1CCN(C#N)C1 + [H] (hydrogen atom)  403
C-H   CO[C]1CCN(C#N)C1 + [H] (hydrogen atom)    401
C-H   COC1[CH]CN(C#N)C1 + [H] (hydrogen atom)   423
C-H   COC1C[CH]N(C#N)C1 + [H] (hydrogen atom)   394
C-H   COC1[CH]N(C#N)CC1 + [H] (hydrogen atom)   386

CC(C)(C)c1nccc(S)n1

bond  radicals formed                                bond dissociation enthalpy (kJ/mol)
C-C   [CH3] (methyl radical) + C[C](C)c1nccc(S)n1    317
C-C   C[C](C)C (tert-butyl radical) + Sc1ccn[c]n1    415
C-S   CC(C)(C)c1n[c]ccn1 + [SH] (sulfanyl radical)   355
C-H   [CH2]C(C)(C)c1nccc(S)n1 + [H] (hydrogen atom)  429
C-H   CC(C)(C)c1n[c]cc(S)n1 + [H] (hydrogen atom)    445
C-H   CC(C)(C)c1nc[c]c(S)n1 + [H] (hydrogen atom)    481
S-H   CC(C)(C)c1nccc([S])n1 + [H] (hydrogen atom)    372

Clc1cnc(Cl)cn1

bond  radicals formed                         bond dissociation enthalpy (kJ/mol)
C-Cl  [Cl] (chlorine atom) + Clc1cn[c]cn1     388
C-H   Clc1[c]nc(Cl)cn1 + [H] (hydrogen atom)  459

O=C(C=CCCO)CBr

bond  radicals formed                              bond dissociation enthalpy (kJ/mol)
C-C   O=[C]CBr + [CH]=CCCO                         402
C-C   [CH]=CC(=O)CBr + [CH2]CO                     431
C-C   [CH2]C=CC(=O)CBr + [CH2]O                    292
C-O   [CH2]CC=CC(=O)CBr + [OH] (hydroxyl radical)  399
C-C   O=[C]C=CCCO + [CH2]Br                        340
C-Br  [CH2]C(=O)C=CCCO + [Br] (bromine atom)       261
C-H   O=C([C]=CCCO)CBr + [H] (hydrogen atom)       459
C-H   O=C(C=[C]CCO)CBr + [H] (hydrogen atom)       447
C-H   O=C(C=C[CH]CO)CBr + [H] (hydrogen atom)      352
C-H   O=C(C=CC[CH]O)CBr + [H] (hydrogen atom)      389
O-H   [O]CCC=CC(=O)CBr + [H] (hydrogen atom)       444
C-H   O=C([CH]Br)C=CCCO + [H] (hydrogen atom)      382

CC(C)CCC(C)(C)C

bond  radicals formed                              bond dissociation enthalpy (kJ/mol)
C-C   [CH3] (methyl radical) + C[CH]CCC(C)(C)C     368
C-C   C[CH]C (isopropyl radical) + [CH2]CC(C)(C)C  362
C-C   [CH2]C(C)C + [CH2]C(C)(C)C                   370
C-C   [CH2]CC(C)C + C[C](C)C (tert-butyl radical)  358
C-C   C[C](C)CCC(C)C + [CH3] (methyl radical)      362
C-H   [CH2]C(C)CCC(C)(C)C + [H] (hydrogen atom)    426
C-H   C[C](C)CCC(C)(C)C + [H] (hydrogen atom)      404
C-H   CC(C)[CH]CC(C)(C)C + [H] (hydrogen atom)     410
C-H   CC(C)C[CH]C(C)(C)C + [H] (hydrogen atom)     413
C-H   [CH2]C(C)(C)CCC(C)C + [H] (hydrogen atom)    426

CC(=O)OC=CCS(C)(=O)=O

bond  radicals formed                                  bond dissociation enthalpy (kJ/mol)
C-C   [CH3] (methyl radical) + CS(=O)(=O)CC=CO[C]=O    399
C-O   C[C]=O (acetyl radical) + CS(=O)(=O)CC=C[O]      310
C-O   CC([O])=O + [CH]=CCS(C)(=O)=O                    423
C-C   [CH]=COC(C)=O + [CH2]S(C)(=O)=O                  450
C-S   [CH2]C=COC(C)=O + C[S](=O)=O                     240
C-S   CC(=O)OC=CC[S](=O)=O + [CH3] (methyl radical)    303
C-H   [CH2]C(=O)OC=CCS(C)(=O)=O + [H] (hydrogen atom)  411
C-H   CC(=O)O[C]=CCS(C)(=O)=O + [H] (hydrogen atom)    471
C-H   CC(=O)OC=[C]CS(C)(=O)=O + [H] (hydrogen atom)    478
C-H   CC(=O)OC=C[CH]S(C)(=O)=O + [H] (hydrogen atom)   362
C-H   [CH2]S(=O)(=O)CC=COC(C)=O + [H] (hydrogen atom)  438

CSc1ncsn1

bond  radicals formed                      bond dissociation enthalpy (kJ/mol)
C-S   [CH3] (methyl radical) + [S]c1ncsn1  316
C-S   C[S] + [c]1ncsn1                     377
C-H   [CH2]Sc1ncsn1 + [H] (hydrogen atom)  400
C-H   CSc1n[c]sn1 + [H] (hydrogen atom)    471

CC(CN(C)C)CC(F)(F)F

bond  radicals formed                                bond dissociation enthalpy (kJ/mol)
C-C   [CH3] (methyl radical) + CN(C)C[CH]CC(F)(F)F   369
C-C   C[CH]CC(F)(F)F + [CH2]N(C)C                    335
C-N   [CH2]C(C)CC(F)(F)F + C[N]C                     338
C-N   C[N]CC(C)CC(F)(F)F + [CH3] (methyl radical)    326
C-C   C[CH]CN(C)C + [CH2]C(F)(F)F                    383
C-C   [CH2]C(C)CN(C)C + F[C](F)F                     426
C-F   CC(C[C](F)F)CN(C)C + [F] (fluorine atom)       532
C-H   [CH2]C(CN(C)C)CC(F)(F)F + [H] (hydrogen atom)  427
C-H   C[C](CN(C)C)CC(F)(F)F + [H] (hydrogen atom)    402
C-H   CC([CH]N(C)C)CC(F)(F)F + [H] (hydrogen atom)   387
C-H   [CH2]N(C)CC(C)CC(F)(F)F + [H] (hydrogen atom)  388
C-H   CC([CH]C(F)(F)F)CN(C)C + [H] (hydrogen atom)   427